## Heats of reaction (calculated, gas phase, 298.15 K, from a machine-learned potential, ±3 kJ/mol)

reaction	type	ΔH (kJ/mol)
CSc1cc(F)on1 + chlorine (ClCl) -> CSc1noc(F)c1Cl + hydrogen chloride (Cl)	chlorination of the aromatic ring	-96
CSc1cc(F)on1 + hydrogen peroxide (OO) -> CS(=O)c1cc(F)on1 + water (O)	oxidation of the sulfur atom with hydrogen peroxide	-189
CSc1cc(F)on1 + nitric acid (O[N+](=O)[O-]) -> CSc1noc(F)c1[N+](=O)[O-] + water (O)	nitration of the aromatic ring with nitric acid	-89
CSc1cc(F)on1 + chlorine (ClCl) -> Fc1cc(SCCl)no1 + hydrogen chloride (Cl)	chlorination of a saturated carbon	-102